**Calculated bond dissociation enthalpies of CC(CN)c1ccc(C#N)cc1 (isolated molecules, 298.15 K, ±0.02 eV)**

bond: radicals formed; bond dissociation enthalpy (eV)
C-C: methyl radical, [CH3] + N#Cc1ccc([CH]CN)cc1; 3.378
C-C: C[CH]c1ccc(C#N)cc1 + [CH2]N; 2.998
C-N: [CH2]C(C)c1ccc(C#N)cc1 + amino radical, [NH2]; 3.753
C-C: C[CH]CN + N#Cc1cc[c]cc1; 4.478
C-C: CC(CN)c1cc[c]cc1 + [C]#N; 5.826
C-H: [CH2]C(CN)c1ccc(C#N)cc1 + hydrogen atom, [H]; 4.401
C-H: C[C](CN)c1ccc(C#N)cc1 + hydrogen atom, [H]; 3.796
C-H: CC([CH]N)c1ccc(C#N)cc1 + hydrogen atom, [H]; 3.971
N-H: CC(C[NH])c1ccc(C#N)cc1 + hydrogen atom, [H]; 4.349
C-H: CC(CN)c1[c]cc(C#N)cc1 + hydrogen atom, [H]; 4.882
C-H: CC(CN)c1c[c]c(C#N)cc1 + hydrogen atom, [H]; 4.956